## Bond lengths and angles of NC(=O)COC(=O)c1cccc(O)c1 (calculated, isolated molecules, atoms numbered as in the SMILES, hydrogens last)

| bond | length (Å) |
| --- | --- |
| N1-C2 | 1.351 |
| C2=O3 | 1.214 |
| C2-C4 | 1.513 |
| C4-O5 | 1.431 |
| O5-C6 | 1.349 |
| C6=O7 | 1.204 |
| C6-C8 | 1.485 |
| C8:C9 | 1.392 |
| C9:C10 | 1.391 |
| C10:C11 | 1.387 |
| C11:C12 | 1.393 |
| C12-O13 | 1.361 |
| C12:C14 | 1.387 |
| C14:C8 | 1.394 |

| angle | value (degrees) |
| --- | --- |
| N1-C2-O3 | 124.2 |
| N1-C2-C4 | 116.4 |
| O3-C2-C4 | 119.4 |
| C2-C4-O5 | 110.3 |
| C4-O5-C6 | 114.7 |
| O5-C6-O7 | 122.9 |
| O5-C6-C8 | 112.5 |
| O7-C6-C8 | 124.5 |
| C6-C8-C9 | 122.5 |
| C6-C8-C14 | 116.9 |
| C9-C8-C14 | 120.6 |
| C8-C9-C10 | 119.1 |
| C9-C10-C11 | 120.7 |
| C10-C11-C12 | 119.7 |